A distorted molecule, calculated positions (Å), displacements from the relaxed shape (Å), forces (eV/Å, ±0.009) and work on the way back, half of force times distance (eV). Atoms in the order of the SMILES, hydrogens last

C=C[C@@H](O)[C@@H](O)COC

{"atoms": ["C", "C", "C", "O", "C", "O", "C", "O", "C", "H", "H", "H", "H", "H", "H", "H", "H", "H", "H", "H", "H"],
 "positions": [[-1.69, 1.05, 2.07], [-1.3, 1.66, 1.07], [0.11, 1.39, 0.51], [0.94, 1.07, 1.69], [0.39, 0.77, -0.77], [1.95, 0.98, -0.93], [0.07, -0.57, -0.49], [0.65, -1.19, -1.7], [0.35, -2.72, -1.65], [-2.94, 1.17, 2.21], [-1.17, 0.66, 2.96], [-1.94, 1.84, 0.17], [0.5, 2.51, 0.56], [1.91, 1.06, 1.33], [-0.16, 1.28, -1.44], [1.94, 0.12, -1.49], [0.43, -1.04, 0.5], [-0.96, -0.8, -0.54], [0.91, -3.33, -0.68], [-0.59, -3.03, -1.62], [0.86, -3.09, -2.63]],
 "displacements": [[0.09, -0.05, -0.11], [0.0, 0.12, 0.06], [-0.04, -0.19, -0.14], [0.02, -0.02, -0.04], [-0.05, -0.01, -0.16], [0.11, 0.08, -0.1], [0.01, 0.11, 0.01], [0.08, 0.12, -0.04], [-0.02, -0.01, -0.04], [-0.1, 0.06, -0.17], [-0.07, -0.09, 0.01], [0.04, -0.06, -0.08], [0.08, -0.11, 0.12], [0.09, 0.04, -0.06], [-0.05, 0.04, 0.01], [-0.13, -0.08, -0.05], [-0.07, 0.07, 0.1], [0.07, -0.01, -0.09], [0.02, -0.18, 0.07], [0.1, -0.07, -0.08], [0.08, 0.04, -0.1]],
 "forces": [[-7.26, -2.03, 7.62], [3.48, -0.13, -9.12], [1.77, 7.77, 5.18], [2.48, -1.79, -1.7], [4.06, 2.22, 4.6], [-3.85, -2.99, -1.59], [1.16, -4.76, -1.59], [-1.48, -4.5, 1.6], [8.05, 0.87, -0.11], [3.4, -0.58, 0.05], [0.05, 0.14, -1.01], [-0.06, 0.61, 1.23], [-0.86, -1.38, -1.72], [-2.96, 0.01, 0.9], [-1.48, 1.23, -3.05], [1.41, 1.72, 0.85], [0.13, 0.95, -1.54], [-1.31, 0.29, 0.07], [-1.28, 2.16, -2.59], [-4.51, -0.33, 0.05], [-0.94, 0.52, 1.86]],
 "work": [[0.7], [0.28], [1.14], [-0.08], [0.48], [0.25], [0.26], [0.36], [0.08], [0.19], [0.01], [0.07], [0.06], [0.16], [-0.05], [0.18], [0.05], [0.05], [0.3], [0.22], [0.12]]}

Sum of the work: 4.84 eV. Energy above the relaxed shape: 4.99 eV